Bond dissociation enthalpies (calculated, isolated molecules, 298.15 K, from a machine-learned potential, ±2 kJ/mol)

**FC(F)(F)Oc1ccnc(Cc2ccccc2)n1**

bond	radicals formed	bond dissociation enthalpy (kJ/mol)
C-F	[F] + F[C](F)Oc1ccnc(Cc2ccccc2)n1	530
C-O	F[C](F)F + [O]c1ccnc(Cc2ccccc2)n1	385
C-O	[O]C(F)(F)F + [c]1ccnc(Cc2ccccc2)n1	459
C-C	FC(F)(F)Oc1ccn[c]n1 + [CH2]c1ccccc1	383
C-C	[CH2]c1nccc(OC(F)(F)F)n1 + [c]1ccccc1	391
C-H	FC(F)(F)Oc1[c]cnc(Cc2ccccc2)n1 + [H]	488
C-H	FC(F)(F)Oc1c[c]nc(Cc2ccccc2)n1 + [H]	452
C-H	FC(F)(F)Oc1ccnc([CH]c2ccccc2)n1 + [H]	343
C-H	FC(F)(F)Oc1ccnc(Cc2[c]cccc2)n1 + [H]	473
C-H	FC(F)(F)Oc1ccnc(Cc2c[c]ccc2)n1 + [H]	471
C-H	FC(F)(F)Oc1ccnc(Cc2cc[c]cc2)n1 + [H]	472

**O=[N+]([O-])NCCC(F)(F)F**

bond	radicals formed	bond dissociation enthalpy (kJ/mol)
C-N	[NH][N+](=O)[O-] + [CH2]CC(F)(F)F	379
C-C	[CH2]N[N+](=O)[O-] + [CH2]C(F)(F)F	362
C-C	[CH2]CN[N+](=O)[O-] + F[C](F)F	423
C-F	O=[N+]([O-])NCC[C](F)F + [F]	533
N-H	O=[N+]([O-])[N]CCC(F)(F)F + [H]	425
C-H	O=[N+]([O-])N[CH]CC(F)(F)F + [H]	397
C-H	O=[N+]([O-])NC[CH]C(F)(F)F + [H]	433
N-N	O=[N+][O-] + [NH]CCC(F)(F)F	209

**CC(=O)c1ccc(N)[nH]1**

bond	radicals formed	bond dissociation enthalpy (kJ/mol)
C-C	[CH3] + Nc1ccc([C]=O)[nH]1	363
C-C	C[C]=O + Nc1cc[c][nH]1	467
C-N	CC(=O)c1cc[c][nH]1 + [NH2]	458
C-H	[CH2]C(=O)c1ccc(N)[nH]1 + [H]	402
C-H	CC(=O)c1[c]cc(N)[nH]1 + [H]	498
C-H	CC(=O)c1c[c]c(N)[nH]1 + [H]	501
N-H	CC(=O)c1ccc([NH])[nH]1 + [H]	336
N-H	CC(=O)C1=CC=C(N)[N]1 + [H]	343

**CC(C)(C)c1cccc(OCc2ccccc2)c1**

bond	radicals formed	bond dissociation enthalpy (kJ/mol)
C-C	[CH3] + C[C](C)c1cccc(OCc2ccccc2)c1	318
C-C	C[C](C)C + [c]1cccc(OCc2ccccc2)c1	414
C-O	CC(C)(C)c1c[c]ccc1 + [O]Cc1ccccc1	429
C-O	CC(C)(C)c1cccc([O])c1 + [CH2]c1ccccc1	227
C-C	[CH2]Oc1cccc(C(C)(C)C)c1 + [c]1ccccc1	422
C-H	[CH2]C(C)(C)c1cccc(OCc2ccccc2)c1 + [H]	429
C-H	CC(C)(C)c1[c]ccc(OCc2ccccc2)c1 + [H]	470
C-H	CC(C)(C)c1c[c]cc(OCc2ccccc2)c1 + [H]	470
C-H	CC(C)(C)c1cc[c]c(OCc2ccccc2)c1 + [H]	475
C-H	CC(C)(C)c1cccc(O[CH]c2ccccc2)c1 + [H]	356
C-H	CC(C)(C)c1cccc(OCc2[c]cccc2)c1 + [H]	473
C-H	CC(C)(C)c1cccc(OCc2c[c]ccc2)c1 + [H]	471
C-H	CC(C)(C)c1cccc(OCc2cc[c]cc2)c1 + [H]	472
C-H	CC(C)(C)c1[c]c(OCc2ccccc2)ccc1 + [H]	463